Isomers (computed, gas phase, 298.15 K)

C5H8N2OS (±0.8 kJ/mol)

isomer,enthalpy above the lowest of these (kJ/mol)
C[S@](=O)C/N=C/CC#N,0
C[S@](=O)C/N=C\CC#N,10

C10H21BrOSSi (±1 kJ/mol)

isomer,enthalpy above the lowest of these (kJ/mol)
CS[C@H]1CC[C@H]([Si](C)(C)C)[C@H](Br)[C@H]1O,0
CS[C@H]1CC[C@H]([Si](C)(C)C)[C@H](Br)[C@@H]1O,6
CS[C@H]1CC[C@H]([Si](C)(C)C)[C@@H](Br)[C@@H]1O,6
CS[C@H]1CC[C@H]([Si](C)(C)C)[C@@H](Br)[C@H]1O,11

C7H9F3 (±0.8 kJ/mol)

isomer,enthalpy above the lowest of these (kJ/mol)
FC/C(=C/C(F)F)C1CC1,0
FC/C(=C\C(F)F)C1CC1,5

C6H12O3 (±0.8 kJ/mol)

isomer,enthalpy above the lowest of these (kJ/mol)
OC/C=C/[C@H](O)CCO,0
OC/C=C\[C@H](O)CCO,3

C6H13NO3SSi (±2 kJ/mol)

isomer,enthalpy above the lowest of these (kJ/mol)
C[Si](C)(C)CSC(=O)C[N+](=O)[O-],0
C[Si](C)(C)CC(=S)OC[N+](=O)[O-],31

C12H11NO (±1 kJ/mol)

isomer,enthalpy above the lowest of these (kJ/mol)
CC(=O)C/C=C/c1ccc(C#N)cc1,0
CC(=O)C/C=C\c1ccc(C#N)cc1,7

C6H10S2 (±0.8 kJ/mol)

isomer,enthalpy above the lowest of these (kJ/mol)
C1C[C@H]2CSS[C@H]2C1,0
C1C[C@H]2CSS[C@@H]2C1,27

C13H14O5 (±1.2 kJ/mol)

isomer,enthalpy above the lowest of these (kJ/mol)
COc1ccc(C(=O)/C=C/[C@H](O)OC(C)=O)cc1,0
COc1ccc(C(=O)/C=C\[C@H](O)OC(C)=O)cc1,8